Interaction energies, calculated (isolated molecules, molecules kept rigid in the shapes that they have in contact, zero with the same shapes far apart, from a machine-learned potential, ±0.4 kJ/mol)

CSSCCF and C#C, C···C:

distance (Å): interaction energy (kJ/mol)
3.01: -6.9
3.21: -13.1
3.41: -14.5
3.61: -13.8
3.81: -12.2
4.11: -9.6
4.41: -7.4
4.91: -4.8
5.41: -3.1
6.41: -1.4
7.41: -0.8
9.41: -0.3

N/C=C/C=O and C#C, O···H:

1.71: -6.1
1.91: -16.4
2.11: -18.7
2.31: -17.5
2.51: -15.2
2.81: -11.6
3.11: -8.7
3.61: -5.4
4.11: -3.5
5.11: -1.7
6.11: -0.9
8.11: -0.4

FC/C=C/C[SiH3] and CCO, Si···O:

2.90: -21.8
3.10: -25.8
3.30: -26.8
3.50: -26.1
3.70: -24.2
4.00: -20.3
4.30: -16.1
4.80: -10.6
5.30: -6.6
6.30: -1.2
7.30: 1.0
9.30: 1.1

C1CCOC1 and OO, O···H:

1.36: -5.6
1.56: -33.8
1.76: -39.7
1.96: -36.8
2.16: -31.2
2.46: -22.7
2.76: -16.0
3.26: -9.0
3.76: -5.4
4.76: -2.2
5.76: -1.1
7.76: -0.4